Geometry (calculated, isolated molecules, Å, at the energy minimum):

30
C11H12N4O3
C 0.624 -0.498 1.272
H 0.538 3.428 -3.627
N -1.797 0.986 -0.063
H 2.891 0.608 -0.624
N -0.671 -0.652 -2.232
H 2.280 -1.858 1.252
C -1.340 -1.237 2.412
H 1.878 -0.855 -0.811
C 0.570 -2.685 2.262
C 1.524 2.153 -2.124
C 1.878 0.211 -0.620
C -1.369 1.043 1.337
O 1.298 0.517 0.620
C -0.680 -0.242 1.697
H -2.352 -1.050 2.749
C 0.047 0.590 -2.390
H -2.190 1.208 2.041
C 1.256 -1.699 1.562
N 1.184 0.891 -1.701
H 2.386 2.657 -1.726
O -0.117 -1.538 -1.586
H -0.673 1.875 1.435
C 0.592 2.517 -3.058
O -1.768 -0.736 -2.745
N -0.334 1.521 -3.217
C -0.731 -2.456 2.691
H -1.265 -3.217 3.240
H 1.060 -3.623 2.482
H -2.510 0.277 -0.181
H -2.208 1.866 -0.348

Structure: NCc1ccccc1OCn1ccnc1[N+](=O)[O-]